Heats of reaction, calculated (gas phase, 298.15 K, machine-learned potential, ±2 kJ/mol):

| reaction | reaction enthalpy (kJ/mol) | ΔG (kJ/mol) |
| --- | --- | --- |
| CCn1nnnc1C#N + C ⇌ CC + Cn1nnnc1C#N | 22.6 | 17.0 |
| CCn1nnnc1C#N + ClCl ⇌ N#Cc1nnnn1CCCl + Cl | -108.9 | -105.4 |
| CN(B(O)O)C1CCC1 + [H][H] ⇌ CCCCN(C)B(O)O | -138.8 | -111.0 |
| CN(B(O)O)C1CCC1 + [H][H] ⇌ CCC(C)N(C)B(O)O | -136.8 | -109.6 |
| CN(C)C#CC1CN1C + ClCl ⇌ CN(C)C#CC1C(Cl)N1C + Cl | -126.1 | -124.6 |
| CN(C)C#CC1CN1C + C ⇌ C#CN(C)C + CC1CN1C | 17.9 | 11.8 |
| CN(C)C1(C#N)CC1F + [H][H] ⇌ CN(C)C(C)(C#N)CF | -144.2 | -110.9 |
| CN(C)C1(C#N)CC1F + [H][H] ⇌ CN(C)C(C#N)CCF | -152.0 | -119.9 |
| CN(C)C1(C)CC1N + ClCl ⇌ CN(C)C1(C)C(N)C1Cl + Cl | -119.5 | -116.7 |
| CN(C)C1(C)CC1N + [H][H] ⇌ CC(CCN)N(C)C | -130.8 | -97.0 |
| CN(C)C1(C)CCC1 + [H][H] ⇌ CCC(C)(C)N(C)C | -128.6 | -98.0 |
| CN(C)C1(C)CCC1 + [H][H] ⇌ CCCC(C)N(C)C | -126.4 | -97.7 |